Reaction enthalpies from bond strengths (computed, isolated molecules, 298.15 K, bond dissociation enthalpies in kJ/mol, machine-learned potential, ±2 kJ/mol):

CC(=O)SCc1cccs1 + Cl → CC(=O)Cl + SCc1cccs1
Broken: C-S in CC(=O)SCc1cccs1 322, Cl-H in Cl 431
Formed: C-Cl in CC(=O)Cl 352, S-H in SCc1cccs1 368
ΔH = 753 - 720 = 33 kJ/mol